## Calculated conformers (isolated molecules, atoms numbered as in the SMILES, hydrogens last, ±0.004 eV)

### C/C(=N\O)[C@]1(F)C[C@]1(N)NC[C@H]1CCCCC[C@@H]1C(N)=O

conformer,shape,energy above the lowest (eV)
1,C2-N3-O4-H25 177°; C1-C2-C5-F6 -50°; C7-C8-N9-H28 154°; C7-C8-N10-C11 71°; C8-N10-C11-C12 -165°; hydrogen bond N20-H···N3 2.12 Å,0.000
2,C2-N3-O4-H25 -180°; C1-C2-C5-F6 -42°; C7-C8-N9-H28 -64°; C7-C8-N10-C11 -155°; C8-N10-C11-C12 172°; hydrogen bond N20-H···N3 2.13 Å,0.036
3,C2-N3-O4-H25 179°; C1-C2-C5-F6 58°; C7-C8-N9-H28 30°; C7-C8-N10-C11 -155°; C8-N10-C11-C12 161°; hydrogen bond O4-H···O21 1.82 Å,0.152
4,C2-N3-O4-H25 177°; C1-C2-C5-F6 -29°; C7-C8-N9-H28 -101°; C7-C8-N10-C11 -147°; C8-N10-C11-C12 -102°; hydrogen bond N20-H···N10 2.03 Å,0.188
5,C2-N3-O4-H25 165°; C1-C2-C5-F6 74°; C7-C8-N9-H28 150°; C7-C8-N10-C11 98°; C8-N10-C11-C12 -164°; hydrogen bond O4-H···O21 2.00 Å,0.240

### C=CO[C@H](Br)/C=C/c1ccc([N+](=O)[O-])cc1

conformer,shape,energy above the lowest (eV)
1,C1-C2-O3-C4 6°; C2-O3-C4-Br5 -77°; O3-C4-C6-C7 0°; C6-C7-C8-C9 -17°; C10-C11-N12-O13 -179°,0.000
2,C1-C2-O3-C4 167°; C2-O3-C4-Br5 -72°; O3-C4-C6-C7 0°; C6-C7-C8-C9 -17°; C10-C11-N12-O13 -179°,0.027
3,C1-C2-O3-C4 -178°; C2-O3-C4-Br5 -71°; O3-C4-C6-C7 -131°; C6-C7-C8-C9 9°; C10-C11-N12-O13 -1°,0.045
4,C1-C2-O3-C4 171°; C2-O3-C4-Br5 61°; O3-C4-C6-C7 -8°; C6-C7-C8-C9 -15°; C10-C11-N12-O13 -180°,0.080
5,C1-C2-O3-C4 150°; C2-O3-C4-Br5 67°; O3-C4-C6-C7 -124°; C6-C7-C8-C9 168°; C10-C11-N12-O13 -180°,0.105

### C=CO[C@H](Br)/C=C\c1ccc([N+](=O)[O-])cc1

conformer,shape,energy above the lowest (eV)
1,C1-C2-O3-C4 6°; C2-O3-C4-Br5 -78°; O3-C4-C6-C7 -137°; C6-C7-C8-C9 -40°; C10-C11-N12-O13 0°,0.000
2,C1-C2-O3-C4 174°; C2-O3-C4-Br5 -71°; O3-C4-C6-C7 -138°; C6-C7-C8-C9 -40°; C10-C11-N12-O13 -180°,0.035
3,C1-C2-O3-C4 4°; C2-O3-C4-Br5 -78°; O3-C4-C6-C7 -110°; C6-C7-C8-C9 -138°; C10-C11-N12-O13 0°,0.040

### C=CC(=C=O)CC(=O)O

conformer,shape,energy above the lowest (eV)
1,C1-C2-C3-C4 179°; C2-C3-C6-C7 67°; C3-C6-C7-O8 -126°; C6-C7-O9-H15 179°,0.000
2,C1-C2-C3-C4 -178°; C2-C3-C6-C7 -72°; C3-C6-C7-O8 -31°; C6-C7-O9-H15 177°,0.011
3,C1-C2-C3-C4 28°; C2-C3-C6-C7 -65°; C3-C6-C7-O8 0°; C6-C7-O9-H15 -180°,0.109

15
C=CC(=C=O)CC(=O)O conformer 1, 0.000 eV
C 1.463 -1.479 0.128
C 0.931 -0.887 -0.948
C -0.326 -0.147 -0.936
C -0.761 0.422 -2.047
O -1.151 0.917 -3.022
C -1.133 0.016 0.325
C -0.441 0.867 1.367
O -0.241 0.534 2.505
O -0.092 2.072 0.882
H 0.994 -1.443 1.102
H 2.398 -2.011 0.047
H 1.449 -0.945 -1.897
H -2.090 0.490 0.105
H -1.329 -0.953 0.780
H 0.330 2.547 1.608

15
C=CC(=C=O)CC(=O)O conformer 2, 0.011 eV
C -1.180 1.619 -0.517
C -0.811 1.263 0.719
C 0.251 0.308 1.010
C 0.513 -0.015 2.265
O 0.754 -0.290 3.367
C 1.017 -0.365 -0.090
C 0.195 -1.407 -0.820
O -0.678 -2.074 -0.341
O 0.600 -1.530 -2.101
H -0.712 1.209 -1.401
H -1.973 2.335 -0.665
H -1.319 1.699 1.570
H 1.378 0.371 -0.808
H 1.895 -0.883 0.299
H 0.070 -2.240 -2.486

15
C=CC(=C=O)CC(=O)O conformer 3, 0.109 eV
C 2.097 -1.391 0.988
C 1.236 -0.710 0.226
C -0.050 -0.159 0.671
C -0.203 0.180 1.937
O -0.329 0.480 3.053
C -1.190 0.053 -0.284
C -0.896 1.085 -1.348
O 0.123 1.705 -1.479
O -1.953 1.224 -2.174
H 1.882 -1.624 2.023
H 3.044 -1.719 0.588
H 1.482 -0.504 -0.809
H -1.448 -0.876 -0.796
H -2.095 0.369 0.235
H -1.701 1.887 -2.830

### CC(=O)Nc1c(F)ccc(S(C)(=O)=O)c1S

conformer,shape,energy above the lowest (eV)
1,C1-C2-N4-C5 176°; C2-N4-C5-C6 63°; C9-C10-S11-C12 -107°; C10-C15-S16-H26 25°,0.000
2,C1-C2-N4-C5 -168°; C2-N4-C5-C6 115°; C9-C10-S11-C12 -112°; C10-C15-S16-H26 -141°,0.037
3,C1-C2-N4-C5 -3°; C2-N4-C5-C6 64°; C9-C10-S11-C12 -108°; C10-C15-S16-H26 22°,0.059
4,C1-C2-N4-C5 -3°; C2-N4-C5-C6 68°; C9-C10-S11-C12 -107°; C10-C15-S16-H26 22°,0.059
5,C1-C2-N4-C5 -14°; C2-N4-C5-C6 -90°; C9-C10-S11-C12 -106°; C10-C15-S16-H26 -165°,0.090

### C[C@H](c1ncsn1)[C@H](F)N[C@@H]1C[C@H]([N+](=O)[O-])[C@@H](NN)[C@H]1NO

conformer,shape,energy above the lowest (eV)
1,C1-C2-C3-N4 -179°; C1-C2-C8-F9 64°; C2-C8-N10-C11 -175°; C8-N10-C11-C12 -163°; C12-C13-N14-O15 -16°,0.000
2,C1-C2-C3-N4 -71°; C1-C2-C8-F9 -180°; C2-C8-N10-C11 -177°; C8-N10-C11-C12 -159°; C12-C13-N14-O15 93°; hydrogen bond N10-H···N4 2.15 Å,0.026
3,C1-C2-C3-N4 -69°; C1-C2-C8-F9 -178°; C2-C8-N10-C11 175°; C8-N10-C11-C12 176°; C12-C13-N14-O15 -169°; hydrogen bond N10-H···N4 2.14 Å; hydrogen bond N19-H···O22 2.06 Å,0.044
4,C1-C2-C3-N4 99°; C1-C2-C8-F9 -176°; C2-C8-N10-C11 -169°; C8-N10-C11-C12 65°; C12-C13-N14-O15 -72°; hydrogen bond N10-H···N7 2.17 Å,0.052
5,C1-C2-C3-N4 -64°; C1-C2-C8-F9 -177°; C2-C8-N10-C11 -178°; C8-N10-C11-C12 -92°; C12-C13-N14-O15 124°; hydrogen bond N10-H···N4 2.16 Å,0.075